Computed bond strengths (gas phase, 298.15 K, some bonds left out, ±0.6 kcal/mol)

CC(=O)c1cc(C(C)C)nc(N)n1:

{"bond": "C-C", "radicals_formed": "methyl radical, [CH3] + CC(C)c1cc([C]=O)nc(N)n1", "bond_dissociation_enthalpy_kcal_per_mol": 88.8}
{"bond": "C-C", "radicals_formed": "acetyl radical, C[C]=O + CC(C)c1c[c]nc(N)n1", "bond_dissociation_enthalpy_kcal_per_mol": 92.2}
{"bond": "C-C", "radicals_formed": "CC(=O)c1c[c]nc(N)n1 + isopropyl radical, C[CH]C", "bond_dissociation_enthalpy_kcal_per_mol": 98.6}
{"bond": "C-C", "radicals_formed": "C[CH]c1cc(C(C)=O)nc(N)n1 + methyl radical, [CH3]", "bond_dissociation_enthalpy_kcal_per_mol": 77.8}
{"bond": "C-N", "radicals_formed": "CC(=O)c1cc(C(C)C)n[c]n1 + amino radical, [NH2]", "bond_dissociation_enthalpy_kcal_per_mol": 110.9}
{"bond": "C-H", "radicals_formed": "[CH2]C(=O)c1cc(C(C)C)nc(N)n1 + hydrogen atom, [H]", "bond_dissociation_enthalpy_kcal_per_mol": 95.4}
{"bond": "C-H", "radicals_formed": "CC(=O)c1[c]c(C(C)C)nc(N)n1 + hydrogen atom, [H]", "bond_dissociation_enthalpy_kcal_per_mol": 117.2}
{"bond": "C-H", "radicals_formed": "C[C](C)c1cc(C(C)=O)nc(N)n1 + hydrogen atom, [H]", "bond_dissociation_enthalpy_kcal_per_mol": 86.6}
{"bond": "C-H", "radicals_formed": "[CH2]C(C)c1cc(C(C)=O)nc(N)n1 + hydrogen atom, [H]", "bond_dissociation_enthalpy_kcal_per_mol": 102.4}
{"bond": "N-H", "radicals_formed": "CC(=O)c1cc(C(C)C)nc([NH])n1 + hydrogen atom, [H]", "bond_dissociation_enthalpy_kcal_per_mol": 103.7}

CC(=O)c1cc(C(N)=O)nc(S)n1:

{"bond": "C-C", "radicals_formed": "acetyl radical, C[C]=O + NC(=O)c1c[c]nc(S)n1", "bond_dissociation_enthalpy_kcal_per_mol": 92.1}
{"bond": "C-C", "radicals_formed": "CC(=O)c1c[c]nc(S)n1 + N[C]=O", "bond_dissociation_enthalpy_kcal_per_mol": 97.9}
{"bond": "C-S", "radicals_formed": "CC(=O)c1cc(C(N)=O)n[c]n1 + sulfanyl radical, [SH]", "bond_dissociation_enthalpy_kcal_per_mol": 87.5}
{"bond": "C-H", "radicals_formed": "[CH2]C(=O)c1cc(C(N)=O)nc(S)n1 + hydrogen atom, [H]", "bond_dissociation_enthalpy_kcal_per_mol": 95.5}
{"bond": "C-H", "radicals_formed": "CC(=O)c1[c]c(C(N)=O)nc(S)n1 + hydrogen atom, [H]", "bond_dissociation_enthalpy_kcal_per_mol": 119.5}
{"bond": "N-H", "radicals_formed": "CC(=O)c1cc(C([NH])=O)nc(S)n1 + hydrogen atom, [H]", "bond_dissociation_enthalpy_kcal_per_mol": 117.3}
{"bond": "S-H", "radicals_formed": "CC(=O)c1cc(C(N)=O)nc([S])n1 + hydrogen atom, [H]", "bond_dissociation_enthalpy_kcal_per_mol": 89.8}